## Computed reaction enthalpies from bond strengths (gas phase, 298.15 K, bond dissociation enthalpies in kcal/mol, from a machine-learned potential, ±0.5 kcal/mol)

C#CCC1CCN1 + ClCl -> Cl + C#CCC1(Cl)CCN1
Broken: H-C in C#CCC1CCN1 94.1, Cl-Cl in ClCl 57.8
Formed: H-Cl in Cl 103.0, C-Cl in C#CCC1(Cl)CCN1 83.9
ΔH = 151.9 - 186.9 = -35.0 kcal/mol